# Vibrations, calculated (isolated molecules, harmonic)

## C=CNNc1nn[nH]n1, C3H6N6

Harmonic vibrations (cm^-1): 71, 88, 154, 255, 280, 386, 460, 547, 554, 598, 687, 712, 720, 777, 822, 843, 991, 1005, 1027, 1059, 1084, 1160, 1176, 1250, 1278, 1331, 1359, 1454, 1457, 1516, 1538, 1602, 1702, 3171, 3193, 3268, 3596, 3614, 3668
Zero-point energy: 72.1 kcal/mol
Entropy at 298.15 K (vibrations below 60 cm^-1 counted as 60): 368.9 J/(mol K)
Rotational constants (GHz): 3.622, 1.191, 1.158

## C[S@](=O)COC(=O)/C=C/c1ccccc1, C11H12O3S

Harmonic vibrations (cm^-1): 20, 31, 50, 71, 91, 109, 134, 207, 235, 251, 261, 277, 285, 338, 376, 407, 464, 490, 545, 592, 627, 659, 693, 696, 722, 733, 781, 837, 854, 882, 903, 935, 956, 972, 990, 1002, 1006, 1017, 1018, 1048, 1069, 1102, 1127, 1175, 1185, 1202, 1228, 1292, 1311, 1326, 1334, 1343, 1361, 1368, 1446, 1450, 1480, 1485, 1534, 1627, 1650, 1689, 1778, 3048, 3076, 3154, 3156, 3161, 3164, 3179, 3185, 3194, 3203, 3211, 3214
Zero-point energy: 131.6 kcal/mol
Entropy at 298.15 K (vibrations below 60 cm^-1 counted as 60): 514.2 J/(mol K)
Rotational constants (GHz): 1.596, 0.179, 0.173

## C=C[C@H](Cc1ccccc1)S/C=C/S(C)(=O)=O, C13H16O2S2

Harmonic vibrations (cm^-1): 18, 22, 28, 41, 58, 70, 86, 114, 161, 192, 200, 220, 241, 290, 294, 304, 321, 350, 354, 410, 431, 448, 508, 519, 530, 578, 628, 648, 710, 748, 752, 778, 795, 831, 849, 857, 862, 874, 929, 947, 966, 970, 976, 982, 987, 1006, 1013, 1019, 1050, 1062, 1102, 1134, 1166, 1173, 1192, 1200, 1208, 1235, 1252, 1295, 1313, 1327, 1336, 1351, 1352, 1370, 1374, 1461, 1462, 1463, 1488, 1494, 1534, 1615, 1634, 1654, 1686, 3038, 3060, 3068, 3090, 3145, 3154, 3164, 3165, 3165, 3172, 3176, 3187, 3197, 3198, 3208, 3243
Zero-point energy: 164.9 kcal/mol
Entropy at 298.15 K (vibrations below 60 cm^-1 counted as 60): 578.8 J/(mol K)
Rotational constants (GHz): 1.096, 0.133, 0.130

## C=C[C@H](Cc1ccccc1)S/C=C\S(C)(=O)=O, C13H16O2S2

Harmonic vibrations (cm^-1): 28, 32, 59, 63, 68, 80, 93, 116, 154, 213, 225, 226, 238, 263, 321, 346, 351, 371, 397, 413, 471, 492, 524, 529, 576, 615, 621, 629, 660, 699, 713, 740, 767, 782, 836, 862, 866, 923, 938, 946, 961, 977, 979, 982, 990, 1002, 1008, 1019, 1024, 1050, 1093, 1140, 1162, 1171, 1176, 1186, 1198, 1236, 1251, 1301, 1331, 1334, 1342, 1350, 1358, 1375, 1378, 1456, 1457, 1458, 1486, 1492, 1533, 1597, 1632, 1654, 1688, 3033, 3037, 3054, 3092, 3158, 3160, 3162, 3164, 3168, 3170, 3171, 3186, 3194, 3207, 3213, 3249
Zero-point energy: 165.1 kcal/mol
Entropy at 298.15 K (vibrations below 60 cm^-1 counted as 60): 568.5 J/(mol K)
Rotational constants (GHz): 0.477, 0.318, 0.218